**Enthalpies of homolysis (calculated, isolated molecules, 298.15 K, from a machine-learned potential, ±0.6 kcal/mol)**

**CBN(C)C**

bond,radicals formed,enthalpy of homolysis (kcal/mol)
C-B,[CH3] (methyl radical) + [BH]N(C)C,103.2
B-N,[BH]C + C[N]C,129.5
C-N,CB[N]C + [CH3] (methyl radical),90.3
C-H,[CH2]BN(C)C + [H] (hydrogen atom),96.1
B-H,C[B]N(C)C + [H] (hydrogen atom),105.4
C-H,[CH2]N(C)BC + [H] (hydrogen atom),93.0

**CN(C)c1cc(C(F)(F)F)cc(S(C)(=O)=O)c1**

bond,radicals formed,enthalpy of homolysis (kcal/mol)
C-N,[CH3] (methyl radical) + C[N]c1cc(C(F)(F)F)cc(S(C)(=O)=O)c1,73.0
C-N,C[N]C + CS(=O)(=O)c1c[c]cc(C(F)(F)F)c1,97.8
C-C,CN(C)c1c[c]cc(S(C)(=O)=O)c1 + F[C](F)F,109.8
C-F,CN(C)c1cc([C](F)F)cc(S(C)(=O)=O)c1 + [F] (fluorine atom),119.4
C-S,CN(C)c1c[c]cc(C(F)(F)F)c1 + C[S](=O)=O,83.0
C-S,CN(C)c1cc([S](=O)=O)cc(C(F)(F)F)c1 + [CH3] (methyl radical),72.1
C-H,[CH2]N(C)c1cc(C(F)(F)F)cc(S(C)(=O)=O)c1 + [H] (hydrogen atom),91.1
C-H,CN(C)c1[c]c(C(F)(F)F)cc(S(C)(=O)=O)c1 + [H] (hydrogen atom),113.0
C-H,CN(C)c1cc(C(F)(F)F)[c]c(S(C)(=O)=O)c1 + [H] (hydrogen atom),116.8
C-H,[CH2]S(=O)(=O)c1cc(N(C)C)cc(C(F)(F)F)c1 + [H] (hydrogen atom),104.4
C-H,CN(C)c1[c]c(S(C)(=O)=O)cc(C(F)(F)F)c1 + [H] (hydrogen atom),113.5

**O=Cc1cccc(CCC(=O)O)c1**

bond,radicals formed,enthalpy of homolysis (kcal/mol)
C-C,[CH]=O (formyl radical) + O=C(O)CCc1c[c]ccc1,99.4
C-C,O=Cc1c[c]ccc1 + [CH2]CC(=O)O,103.6
C-C,[CH2]c1cccc(C=O)c1 + [CH2]C(=O)O,74.7
C-C,[CH2]Cc1cccc(C=O)c1 + O=[C]O,94.0
C-O,O=[C]CCc1cccc(C=O)c1 + [OH] (hydroxyl radical),109.9
C-H,O=[C]c1cccc(CCC(=O)O)c1 + [H] (hydrogen atom),91.0
C-H,O=Cc1[c]ccc(CCC(=O)O)c1 + [H] (hydrogen atom),113.6
C-H,O=Cc1c[c]cc(CCC(=O)O)c1 + [H] (hydrogen atom),112.9
C-H,O=Cc1cc[c]c(CCC(=O)O)c1 + [H] (hydrogen atom),112.5
C-H,O=Cc1cccc([CH]CC(=O)O)c1 + [H] (hydrogen atom),88.9
C-H,O=Cc1cccc(C[CH]C(=O)O)c1 + [H] (hydrogen atom),94.4
O-H,[O]C(=O)CCc1cccc(C=O)c1 + [H] (hydrogen atom),110.1
C-H,O=Cc1[c]c(CCC(=O)O)ccc1 + [H] (hydrogen atom),114.0

**O=Cc1cccc(S(=O)(=O)NCCO)c1**

bond,radicals formed,enthalpy of homolysis (kcal/mol)
C-C,[CH]=O (formyl radical) + O=S(=O)(NCCO)c1c[c]ccc1,98.8
C-S,O=Cc1c[c]ccc1 + O=[S](=O)NCCO,84.5
N-S,O=Cc1cccc([S](=O)=O)c1 + [NH]CCO,74.8
C-N,[NH]S(=O)(=O)c1cccc(C=O)c1 + [CH2]CO,94.6
C-C,[CH2]NS(=O)(=O)c1cccc(C=O)c1 + [CH2]O,84.0
C-O,[CH2]CNS(=O)(=O)c1cccc(C=O)c1 + [OH] (hydroxyl radical),96.3
C-H,O=[C]c1cccc(S(=O)(=O)NCCO)c1 + [H] (hydrogen atom),91.6
C-H,O=Cc1[c]ccc(S(=O)(=O)NCCO)c1 + [H] (hydrogen atom),115.4
C-H,O=Cc1c[c]cc(S(=O)(=O)NCCO)c1 + [H] (hydrogen atom),113.4
C-H,O=Cc1cc[c]c(S(=O)(=O)NCCO)c1 + [H] (hydrogen atom),114.5
N-H,O=Cc1cccc(S(=O)(=O)[N]CCO)c1 + [H] (hydrogen atom),101.9
C-H,O=Cc1cccc(S(=O)(=O)N[CH]CO)c1 + [H] (hydrogen atom),94.9
C-H,O=Cc1cccc(S(=O)(=O)NC[CH]O)c1 + [H] (hydrogen atom),93.9
O-H,[O]CCNS(=O)(=O)c1cccc(C=O)c1 + [H] (hydrogen atom),106.5
C-H,O=Cc1[c]c(S(=O)(=O)NCCO)ccc1 + [H] (hydrogen atom),115.3

**CCc1ccc2ccc(OC)cc2n1**

bond,radicals formed,enthalpy of homolysis (kcal/mol)
C-C,[CH3] (methyl radical) + [CH2]c1ccc2ccc(OC)cc2n1,78.6
C-C,[CH2]C (ethyl radical) + COc1ccc2cc[c]nc2c1,97.9
C-O,CCc1ccc2cc[c]cc2n1 + C[O] (methoxy radical),103.2
C-O,CCc1ccc2ccc([O])cc2n1 + [CH3] (methyl radical),65.6
C-H,[CH2]Cc1ccc2ccc(OC)cc2n1 + [H] (hydrogen atom),101.7
C-H,C[CH]c1ccc2ccc(OC)cc2n1 + [H] (hydrogen atom),87.0
C-H,CCc1[c]cc2ccc(OC)cc2n1 + [H] (hydrogen atom),113.0
C-H,CCc1c[c]c2ccc(OC)cc2n1 + [H] (hydrogen atom),112.1
C-H,CCc1ccc2[c]cc(OC)cc2n1 + [H] (hydrogen atom),112.9
C-H,CCc1ccc2c[c]c(OC)cc2n1 + [H] (hydrogen atom),114.6
C-H,[CH2]Oc1ccc2ccc(CC)nc2c1 + [H] (hydrogen atom),98.2
C-H,CCc1ccc2ccc(OC)[c]c2n1 + [H] (hydrogen atom),115.2

**CC(=O)c1cccc(CCCc2ccccc2)c1**

bond,radicals formed,enthalpy of homolysis (kcal/mol)
C-C,[CH3] (methyl radical) + O=[C]c1cccc(CCCc2ccccc2)c1,85.2
C-C,C[C]=O (acetyl radical) + [c]1cccc(CCCc2ccccc2)c1,98.4
C-C,CC(=O)c1c[c]ccc1 + [CH2]CCc1ccccc1,104.5
C-C,[CH2]c1cccc(C(C)=O)c1 + [CH2]Cc1ccccc1,79.5
C-C,[CH2]Cc1cccc(C(C)=O)c1 + [CH2]c1ccccc1 (benzyl radical),79.1
C-C,[CH2]CCc1cccc(C(C)=O)c1 + [c]1ccccc1 (phenyl radical),104.1
C-H,[CH2]C(=O)c1cccc(CCCc2ccccc2)c1 + [H] (hydrogen atom),96.5
C-H,CC(=O)c1[c]ccc(CCCc2ccccc2)c1 + [H] (hydrogen atom),112.6
C-H,CC(=O)c1c[c]cc(CCCc2ccccc2)c1 + [H] (hydrogen atom),112.5
C-H,CC(=O)c1cc[c]c(CCCc2ccccc2)c1 + [H] (hydrogen atom),112.4
C-H,CC(=O)c1cccc([CH]CCc2ccccc2)c1 + [H] (hydrogen atom),87.0
C-H,CC(=O)c1cccc(C[CH]Cc2ccccc2)c1 + [H] (hydrogen atom),98.5
C-H,CC(=O)c1cccc(CC[CH]c2ccccc2)c1 + [H] (hydrogen atom),87.7
C-H,CC(=O)c1cccc(CCCc2[c]cccc2)c1 + [H] (hydrogen atom),112.0
C-H,CC(=O)c1cccc(CCCc2c[c]ccc2)c1 + [H] (hydrogen atom),112.3
C-H,CC(=O)c1cccc(CCCc2cc[c]cc2)c1 + [H] (hydrogen atom),113.0
C-H,CC(=O)c1[c]c(CCCc2ccccc2)ccc1 + [H] (hydrogen atom),111.6

**C#Cc1cc(NC(C)=O)[nH]n1**

bond,radicals formed,enthalpy of homolysis (kcal/mol)
C-C,[C]#C + CC(=O)Nc1c[c]n[nH]1,143.4
C-N,C#Cc1c[c][nH]n1 + CC([NH])=O,118.4
C-N,C#Cc1cc([NH])[nH]n1 + C[C]=O (acetyl radical),80.6
C-C,C#Cc1cc(N[C]=O)[nH]n1 + [CH3] (methyl radical),91.3
C-H,[C]#Cc1cc(NC(C)=O)[nH]n1 + [H] (hydrogen atom),130.4
C-H,C#Cc1[c]c(NC(C)=O)[nH]n1 + [H] (hydrogen atom),121.5
N-H,C#Cc1cc([N]C(C)=O)[nH]n1 + [H] (hydrogen atom),91.4
C-H,C#Cc1cc(NC([CH2])=O)[nH]n1 + [H] (hydrogen atom),97.8
N-H,C#CC1=N[N]C(NC(C)=O)=C1 + [H] (hydrogen atom),95.7

**CC(C)COC[N+](=O)[O-]**

bond,radicals formed,enthalpy of homolysis (kcal/mol)
C-C,[CH3] (methyl radical) + C[CH]COC[N+](=O)[O-],89.7
C-C,C[CH]C (isopropyl radical) + [CH2]OC[N+](=O)[O-],88.7
C-O,[CH2]C(C)C + [O]C[N+](=O)[O-],88.8
C-O,CC(C)C[O] + [CH2][N+](=O)[O-],87.0
C-H,[CH2]C(C)COC[N+](=O)[O-] + [H] (hydrogen atom),102.0
C-H,C[C](C)COC[N+](=O)[O-] + [H] (hydrogen atom),97.6
C-H,CC(C)[CH]OC[N+](=O)[O-] + [H] (hydrogen atom),98.1
C-H,CC(C)CO[CH][N+](=O)[O-] + [H] (hydrogen atom),93.8
C-N,[CH2]OCC(C)C + O=[N+][O-],59.2